Conformers of C1C[C@@H]2NC[C@@H]2O1 (calculated, isolated molecules, atoms numbered as in the SMILES, hydrogens last, ±0.1 kcal/mol):

conformer: shape, ΔE (kcal/mol)
1: differs in other angles, 0.00
2: differs in other angles, 0.54
3: differs in other angles, 3.39
4: differs in other angles, 3.51